Reaction energies (computed, isolated molecules, 298.15 K, ±2 kJ/mol)

reaction: ΔH (kJ/mol); Gibbs energy of reaction (kJ/mol)
OC(CCl)CC(F)(F)F = O=C(CCl)CC(F)(F)F + [H][H]: 86; 48
OC(CCl)CC(F)(F)F + O = OCC(O)CC(F)(F)F + Cl: 19; 21
OC(CCl)CC(F)(F)F = C=C(O)CC(F)(F)F + Cl: 46; 1
OC(CCl)CC(F)(F)F = FC(F)(F)CC=CCl + O: 47; -1
OC(CCl)CC(F)(F)F + ClCl = OC(CC(F)(F)F)C(Cl)Cl + Cl: -107; -104
OC(CCl)CC(F)(F)F = FC(F)(F)C=CCCl + O: 59; 10
OC(CCl)CC(F)(F)F + C = CC(F)(F)F + CC(O)CCl: -4; -11
OC(CCl)CC(F)(F)F + ClCl = OC(Cl)(CCl)CC(F)(F)F + Cl: -125; -121
OC(CCl)CC1CC1 + O = OCC(O)CC1CC1 + Cl: 23; 27
OC(CCl)CC1CC1 = ClCC=CC1CC1 + O: 50; 2
OC(CCl)CC1CC1 = O=C(CCl)CC1CC1 + [H][H]: 77; 40
OC(CCl)CC1CC1 = C=C(O)CC1CC1 + Cl: 45; 1
OC(CCl)CC1CC1 + [H][H] = CC(C)CC(O)CCl: -157; -123
OC(CCl)CC1CC1 = ClC=CCC1CC1 + O: 52; 5
OC(CCl)CC1CC1 + C = CC(O)CCl + CC1CC1: 12; 4
OC(CCl)CC1CC1 + C = CCC1CC1 + OCCCl: 30; 21
OC(CF)CC(F)(F)F + C = CCC(O)CF + FC(F)F: 32; 24
OC(CF)CC(F)(F)F = FCC=CC(F)(F)F + O: 56; 7
OC(CF)CC(F)(F)F = FC=CCC(F)(F)F + O: 42; -7
OC(CF)CC(F)(F)F + ClCl = OC(CC(F)(F)F)C(F)Cl + Cl: -124; -122
OC(CF)CC(F)(F)F + ClCl = OC(CF)C(Cl)C(F)(F)F + Cl: -101; -97
OC(CF)CC(F)(F)F = O=C(CF)CC(F)(F)F + [H][H]: 83; 44
OC(CF)CC(F)(F)F + C = CCC(F)(F)F + OCCF: 15; 5
OC(CF)CC1CC1 + [H][H] = CC(C)CC(O)CF: -157; -123
OC(CF)CC1CC1 + ClCl = OC(CF)C(Cl)C1CC1 + Cl: -128; -123
OC(CF)CC1CC1 + [H][H] = CCCCC(O)CF: -148; -116
OC(CF)CC1CC1 + C = CCC1CC1 + OCCF: 29; 20
OC(CF)CC1CC1 = FCC=CC1CC1 + O: 50; 1
OC(CF)CC1CC1 + C = CC(O)CF + CC1CC1: 11; 3
OC(CF)CC1CC1 = FC=CCC1CC1 + O: 48; 0
OC(CF)CC1CC1 + ClCl = OC(CC1CC1)C(F)Cl + Cl: -130; -125
OC(CF)CF + ClCl = OC(CF)C(F)Cl + Cl: -125; -122
OC(CF)CF = FC=CCF + O: 48; 0
OC(CF)CF + ClCl = OC(Cl)(CF)CF + Cl: -134; -131
OC(CF)CF + C = CC(O)CF + CF: 16; 11
OC(CF)CF = O=C(CF)CF + [H][H]: 88; 50
OC(CF)CF + C = CCF + OCCF: 18; 9
OC(CF)CS + C = CC(O)CF + CS: 13; 3
OC(CF)CS + ClCl = OC(Cl)(CF)CS + Cl: -146; -141
OC(CF)CS = O=C(CF)CS + [H][H]: 78; 39
OC(CF)CS = FC=CCS + O: 48; -1
OC(CF)CS + C = CCS + OCCF: 28; 17
OC(CF)CS = FCC=CS + O: 49; 0
OC(CF)CS + ClCl = OC(CS)C(F)Cl + Cl: -129; -126
OC(CS)CC(F)(F)F = FC(F)(F)CC=CS + O: 45; -6
OC(CS)CC(F)(F)F + ClCl = OC(Cl)(CS)CC(F)(F)F + Cl: -136; -130
OC(CS)CC(F)(F)F = FC(F)(F)C=CCS + O: 57; 8
OC(CS)CC(F)(F)F + C = CC(O)CC(F)(F)F + CS: 15; 6
OC(CS)CC(F)(F)F = O=C(CS)CC(F)(F)F + [H][H]: 78; 40
OC(CS)CC(F)(F)F + ClCl = OC(CC(F)(F)F)C(S)Cl + Cl: -111; -108
OC(CS)CC(F)(F)F + C = CCC(F)(F)F + OCCS: 18; 8
OC(CS)CCc1ccccc1 = O=C(CS)CCc1ccccc1 + [H][H]: 67; 30
OC(CS)CCc1ccccc1 + ClCl = OC(CS)CCc1cccc(Cl)c1 + Cl: -118; -115
OC(CS)CCc1ccccc1 + ClCl = OC(CCc1ccccc1)C(S)Cl + Cl: -112; -109
OC(CS)CCc1ccccc1 + C = CCC(O)CS + Cc1ccccc1: 16; 2
OC(CS)CCc1ccccc1 + O[N+](=O)[O-] = O=[N+]([O-])c1ccccc1CCC(O)CS + O: -113; -104
OC(CS)CCc1ccccc1 + ClCl = OC(Cl)(CS)CCc1ccccc1 + Cl: -145; -139
OC(CS)CCc1ccccc1 + C = CCS + OCCCc1ccccc1: 39; 27
OC(CS)CCc1ccccc1 = SC=CCCc1ccccc1 + O: 49; 2